Deprotonation enthalpies (calculated, gas phase, 298.15 K, machine-learned potential, ±0.5 kcal/mol)

CC(O)(C#N)[Si](C)(C)C

ion formed,atom,deprotonation enthalpy (kcal/mol)
CC([O-])(C#N)[Si](C)(C)C,O,354.0

CC(O)(C#N)c1ccc(C(F)(F)F)cc1

ion formed,atom,deprotonation enthalpy (kcal/mol)
CC([O-])(C#N)c1ccc(C(F)(F)F)cc1,O,343.6

CC(O)(C#N)c1ccccc1

ion formed,atom,deprotonation enthalpy (kcal/mol)
CC([O-])(C#N)c1ccccc1,O,350.5